## Electron affinities of radicals, computed (isolated molecules, 298.15 K, from a machine-learned potential, ±0.02 eV)

| radical | anion | electron affinity (eV) |
| --- | --- | --- |
| C[N]c1nscc1Cl | C[N-]c1nscc1Cl | 2.157 |
| N#Cc1ccc([O])nn1 | N#Cc1ccc([O-])nn1 | 3.883 |
| COCC=N[CH]C(N)=O | COCC=N[CH-]C(N)=O | 1.912 |
| COCC=NCC([NH])=O | COCC=NCC([NH-])=O | 3.163 |
| CN(C)C1CCC1[NH] | CN(C)C1CCC1[NH-] | 1.015 |
| CP(C)COC(=O)[CH]F | CP(C)COC(=O)[CH-]F | 1.875 |